**Proton affinities, computed (gas phase, 298.15 K, ±0.5 kcal/mol)**

CSC1CCC(NC(C)=O)CC1

{"ion_formed": "CSC1CCC(NC(C)=[OH+])CC1", "atom": "O", "proton_affinity_kcal_per_mol": 216.9}
{"ion_formed": "C[SH+]C1CCC(NC(C)=O)CC1", "atom": "S", "proton_affinity_kcal_per_mol": 210.4}

CC(=O)NN1CCOC(C(N)=O)C1

{"ion_formed": "CC(=[OH+])NN1CCOC(C(N)=O)C1", "atom": "O", "proton_affinity_kcal_per_mol": 223.7}
{"ion_formed": "CC(=O)N[NH+]1CCOC(C(N)=O)C1", "atom": "N", "proton_affinity_kcal_per_mol": 220.4}

CC(=N)OCc1ccc(F)cc1

{"ion_formed": "CC(=[NH2+])OCc1ccc(F)cc1", "atom": "N", "proton_affinity_kcal_per_mol": 226.5}
{"ion_formed": "CC(=N)[OH+]Cc1ccc(F)cc1", "atom": "O", "proton_affinity_kcal_per_mol": 188.3}

SCOc1cccc(C2CC2)c1

{"ion_formed": "SC[OH+]c1cccc(C2CC2)c1", "atom": "O", "proton_affinity_kcal_per_mol": 192.7}
{"ion_formed": "[SH2+]COc1cccc(C2CC2)c1", "atom": "S", "proton_affinity_kcal_per_mol": 192.5}

CCC(=O)Nc1cccc(S(C)(=O)=O)c1

{"ion_formed": "CCC(=[OH+])Nc1cccc(S(C)(=O)=O)c1", "atom": "O", "proton_affinity_kcal_per_mol": 209.6}
{"ion_formed": "CCC(=O)Nc1cccc(S(C)(=O)=[OH+])c1", "atom": "O", "proton_affinity_kcal_per_mol": 202.6}

CN(C[N+](=O)[O-])C(=O)CC(F)(F)F

{"ion_formed": "CN(C[N+](=O)[O-])C(=[OH+])CC(F)(F)F", "atom": "O", "proton_affinity_kcal_per_mol": 197.9}

COCC(=O)c1cccc(Br)c1

{"ion_formed": "COCC(=[OH+])c1cccc(Br)c1", "atom": "O", "proton_affinity_kcal_per_mol": 209.9}

OCCn1cc2ccccc2n1

{"ion_formed": "OCCn1cc2ccccc2[nH+]1", "atom": "N", "proton_affinity_kcal_per_mol": 228.6}

C#CCC1CCN1

{"ion_formed": "C#CCC1CC[NH2+]1", "atom": "N", "proton_affinity_kcal_per_mol": 228.6}

CC(=O)NCC(=O)F

{"ion_formed": "CC(=[OH+])NCC(=O)F", "atom": "O", "proton_affinity_kcal_per_mol": 205.5}

CP(C)NC(=O)NF

{"ion_formed": "C[PH+](C)NC(=O)NF", "atom": "P", "proton_affinity_kcal_per_mol": 219.5}
{"ion_formed": "CP(C)NC(=[OH+])NF", "atom": "O", "proton_affinity_kcal_per_mol": 206.7}

O=Cc1ncc(F)cn1

{"ion_formed": "O=Cc1ncc(F)c[nH+]1", "atom": "N", "proton_affinity_kcal_per_mol": 206.2}
{"ion_formed": "[OH+]=Cc1ncc(F)cn1", "atom": "O", "proton_affinity_kcal_per_mol": 194.0}